# Computed electron affinities of radicals (gas phase, 298.15 K, from a machine-learned potential, ±1.8 kJ/mol)

radical,anion,electron affinity (kJ/mol)
CC(F)[CH]C(=O)O,CC(F)[CH-]C(=O)O,213.1
CC(F)CC([O])=O,CC(F)CC(=O)[O-],356.0
CSC(C)=N[O],CSC(C)=N[O-],170.5
c1ccc2c(c1)[N]CS2,c1ccc2c(c1)[N-]CS2,154.2
CC(C)CC(C)CC[O],CC(C)CC(C)CC[O-],192.2
[CH2]C(=O)C(O)C=O,[CH2-]C(=O)C(O)C=O,257.0
CC(=O)[C](O)C=O,CC(=O)[C-](O)C=O,222.9
CC(=O)C([O])C=O,CC(=O)C([O-])C=O,278.6
C[Si](C)(C)C=N[NH],C[Si](C)(C)C=N[NH-],164.7
[C]#CC=CCC(F)(F)F,[C-]#CC=CCC(F)(F)F,330.9
[S]c1ccnc(S)c1,[S-]c1ccnc(S)c1,290.9
[S]c1cc(S)ccn1,[S-]c1cc(S)ccn1,267.6